## Computed conformers of CP(C)[C@@H](O)CC(=O)CCO (gas phase, atoms numbered as in the SMILES, hydrogens last, ±0.4 kJ/mol)

conformer: shape, ΔE (kJ/mol)
1: C1-P2-C4-O5 53°; P2-C4-O5-H19 -170°; P2-C4-C6-C7 175°; C4-C6-C7-O8 2°; C6-C7-C9-C10 175°; hydrogen bond O5-H···O8 2.12 Å; hydrogen bond O11-H···O8 2.18 Å, 0.00
2: C1-P2-C4-O5 51°; P2-C4-O5-H19 -69°; P2-C4-C6-C7 173°; C4-C6-C7-O8 -68°; C6-C7-C9-C10 -176°; hydrogen bond O11-H···O8 2.17 Å, 9.19
3: C1-P2-C4-O5 -84°; P2-C4-O5-H19 -49°; P2-C4-C6-C7 171°; C4-C6-C7-O8 -50°; C6-C7-C9-C10 -82°; hydrogen bond O11-H···O5 1.90 Å, 10.32
4: C1-P2-C4-O5 -83°; P2-C4-O5-H19 -48°; P2-C4-C6-C7 173°; C4-C6-C7-O8 -74°; C6-C7-C9-C10 -174°; hydrogen bond O11-H···O8 2.16 Å, 10.41
5: C1-P2-C4-O5 53°; P2-C4-O5-H19 -173°; P2-C4-C6-C7 177°; C4-C6-C7-O8 4°; C6-C7-C9-C10 107°; hydrogen bond O5-H···O8 2.07 Å, 11.73